Dissociation curves, computed (isolated molecules, molecules kept rigid in the shapes that they have in contact, zero with the same shapes far apart, ±0.4 kJ/mol):

NCCOC=O and Oc1ccccc1, N···H:

distance (Å): interaction energy (kJ/mol)
1.45: -21.5
1.65: -43.9
1.85: -48.8
2.05: -46.0
2.25: -40.5
2.55: -31.4
2.85: -23.5
3.35: -14.3
3.85: -8.8
4.85: -3.5
5.85: -1.5
7.85: -0.5

CP(C)C1=CC1 and CF, P···C:

3.43: -6.4
3.63: -11.8
3.83: -13.0
4.03: -12.3
4.23: -10.9
4.53: -8.6
4.83: -6.6
5.33: -4.2
5.83: -2.8
6.83: -1.3
7.83: -0.7
9.83: -0.3

COCC1C=C1 and c1ccncc1, C···N:

2.92: -11.6
3.12: -21.1
3.32: -23.3
3.52: -22.0
3.72: -19.4
4.02: -14.9
4.32: -11.1
4.82: -6.7
5.32: -4.1
6.32: -1.6
7.32: -0.8
9.32: -0.2

CC/C=C/P and O, C···H:

2.00: -7.3
2.20: -13.5
2.40: -15.0
2.60: -14.2
2.80: -12.6
3.10: -9.9
3.40: -7.5
3.90: -4.6
4.40: -2.9
5.40: -1.3
6.40: -0.7
8.40: -0.3

[SiH3]CC=S and CC#N, Si···N:

3.37: -11.1
3.57: -15.5
3.77: -16.6
3.97: -15.9
4.17: -14.5
4.47: -11.9
4.77: -9.5
5.27: -6.4
5.77: -4.3
6.77: -2.1
7.77: -1.0
9.77: -0.4

C=CC(=C)S and O, S···O:

3.14: -8.5
3.34: -15.3
3.54: -16.9
3.74: -15.9
3.94: -14.0
4.24: -10.7
4.54: -7.8
5.04: -4.4
5.54: -2.5
6.54: -0.8
7.54: -0.3
9.54: -0.1